Geometry and vibrations of COC[C@@H](Br)C1CCC1, C7H13BrO (computed, gas phase, Å, at the energy minimum):

Frequencies (harmonic, cm-1): 65, 74, 102, 127, 142, 151, 234, 285, 292, 332, 346, 519, 623, 729, 775, 794, 909, 939, 951, 965, 992, 1012, 1052, 1085, 1136, 1161, 1176, 1185, 1205, 1212, 1231, 1240, 1257, 1258, 1268, 1285, 1287, 1333, 1406, 1423, 1481, 1481, 1490, 1500, 1512, 1516, 1525, 2987, 2998, 3035, 3051, 3055, 3058, 3068, 3071, 3102, 3121, 3131, 3141, 3143
Zero-point energy: 502.6 kJ/mol
Entropy at 298.15 K (vibrations below 60 cm^-1 counted as 60): 431.7 J/(mol K)
Rotational constants (GHz): 1.084, 0.876, 0.500

22
COC[C@@H](Br)C1CCC1 C7H13BrO
H 0.5355 3.2460 2.1213
C -0.1504 -0.6020 -0.8363
H 0.6275 -0.2819 -1.5330
C 0.1633 -2.7163 -0.5906
O 0.4054 1.3408 1.3153
C -0.9877 0.5822 -0.4348
C -0.8644 -1.8629 -1.3662
C 1.1643 2.3814 1.8889
Br -1.9606 1.2443 -2.0023
H 1.5993 1.9969 2.8065
H 1.9652 2.7012 1.2157
C 0.4556 -1.4818 0.2875
C -0.2025 1.7548 0.1129
H -0.1951 -3.6165 -0.0976
H 1.4807 -1.2790 0.5844
H 1.0179 -2.9696 -1.2161
H -0.8682 2.6055 0.2922
H 0.5555 2.0639 -0.6178
H -0.9393 -1.9865 -2.4433
H -0.1777 -1.4593 1.1738
H -1.8599 -1.9468 -0.9282
H -1.7645 0.2856 0.2678